Enthalpies of isomers (calculated, gas phase, 298.15 K, ±0.2 kcal/mol)

**C10H18N2O**

| isomer | ΔH relative to the lowest isomer listed (kcal/mol) |
| --- | --- |
| CC(=O)N[C@@H]1CC[C@H]2CCN[C@H]2C1 | 0.0 |
| CC(=O)N[C@@H]1CC[C@H]2CCN[C@@H]2C1 | 0.6 |
| CC(=O)N[C@@H]1CC[C@@H]2CCN[C@@H]2C1 | 1.2 |
| CC(=O)N[C@@H]1CC[C@@H]2CCN[C@H]2C1 | 1.7 |

**C10H11NO2S**

| isomer | ΔH relative to the lowest isomer listed (kcal/mol) |
| --- | --- |
| CS/C(O)=C/C(=O)Cc1ccncc1 | 0.0 |
| CS/C(O)=C\C(=O)Cc1ccncc1 | 12.9 |

**C11H13F3N2**

| isomer | ΔH relative to the lowest isomer listed (kcal/mol) |
| --- | --- |
| CC(C)[C@@H]1C[C@@H](C(F)(F)F)c2nccnc21 | 0.0 |
| CC(C)[C@@H]1C[C@H](C(F)(F)F)c2nccnc21 | 0.5 |